Computed enthalpies of isomers (gas phase, 298.15 K, ±0.03 eV)

C11H18BN:

{"isomer": "CC(C)(C)CBc1ccc(N)cc1", "enthalpy_above_the_lowest_of_these_ev": 0.000}
{"isomer": "CC(C)(C)BCc1ccc(N)cc1", "enthalpy_above_the_lowest_of_these_ev": 0.363}

C15H27N5O4:

{"isomer": "CNC(=O)N(C(C)=O)[C@]1(N)CCC[C@]2(CN)CC[C@@H]([N+](=O)[O-])C[C@H]21", "enthalpy_above_the_lowest_of_these_ev": 0.000}
{"isomer": "CCO[C@]1([C@H](O)c2ccon2)CC[C@@H]2CN[C@@H](CO)C[C@]2(NN)N1", "enthalpy_above_the_lowest_of_these_ev": 1.339}
{"isomer": "NN[C@H]1COC[C@H](NC(=O)N[C@@]23CCC[C@@H]2CCC[C@H]3[N+](=O)[O-])C1", "enthalpy_above_the_lowest_of_these_ev": 1.447}